## Conformers of CC#CCOC(=O)OCC#N (computed, gas phase, atoms numbered as in the SMILES, hydrogens last, ±0.1 kcal/mol)

conformer: shape, energy above the lowest (kcal/mol)
1: C3-C4-O5-C6 80°; C4-O5-C6-O7 4°; O5-C6-O8-C9 -177°; C6-O8-C9-C10 79°, 0.00
2: C3-C4-O5-C6 77°; C4-O5-C6-O7 6°; O5-C6-O8-C9 179°; C6-O8-C9-C10 -77°, 0.01
3: C3-C4-O5-C6 79°; C4-O5-C6-O7 4°; O5-C6-O8-C9 -178°; C6-O8-C9-C10 79°, 0.01
4: C3-C4-O5-C6 -180°; C4-O5-C6-O7 0°; O5-C6-O8-C9 178°; C6-O8-C9-C10 -79°, 0.29
5: C3-C4-O5-C6 -79°; C4-O5-C6-O7 -4°; O5-C6-O8-C9 179°; C6-O8-C9-C10 178°, 0.37